Conformers, calculated (isolated molecules, atoms numbered as in the SMILES, hydrogens last, ±0.004 eV)

**N#CC/C(O)=C\C(=O)Cc1ccc(N)cc1**

{"conformer": "1", "shape": "C2-C3-C4-O5 -1°; C3-C4-O5-H19 0°; C4-C6-C7-O8 0°; C6-C7-C9-C10 68°; C7-C9-C10-C11 64°", "relative_energy_ev": 0.000}
{"conformer": "2", "shape": "C2-C3-C4-O5 62°; C3-C4-O5-H19 -179°; C4-C6-C7-O8 -4°; C6-C7-C9-C10 62°; C7-C9-C10-C11 64°", "relative_energy_ev": 0.025}
{"conformer": "3", "shape": "C2-C3-C4-O5 -63°; C3-C4-O5-H19 179°; C4-C6-C7-O8 8°; C6-C7-C9-C10 -63°; C7-C9-C10-C11 -65°", "relative_energy_ev": 0.025}
{"conformer": "4", "shape": "C2-C3-C4-O5 -99°; C3-C4-O5-H19 177°; C4-C6-C7-O8 9°; C6-C7-C9-C10 62°; C7-C9-C10-C11 51°", "relative_energy_ev": 0.038}

**NC(=O)CC1CCCCC1**

{"conformer": "1", "shape": "H11-N1-C2-O3 6°; N1-C2-C4-C5 -138°; C2-C4-C5-C6 -171°; C4 on C5 equatorial", "relative_energy_ev": 0.000}
{"conformer": "2", "shape": "H11-N1-C2-O3 6°; N1-C2-C4-C5 -71°; C2-C4-C5-C6 -58°; C4 on C5 equatorial", "relative_energy_ev": 0.037}

**Br[C@@H]1C[C@@H]1/C=C\C1CC1**

{"conformer": "1", "shape": "C3-C4-C5-C6 146°; C5-C6-C7-C8 147°", "relative_energy_ev": 0.000}
{"conformer": "2", "shape": "C3-C4-C5-C6 139°; C5-C6-C7-C8 -121°", "relative_energy_ev": 0.061}

**Br[C@@H]1C[C@H]1/C=C/C1CC1**

{"conformer": "1", "shape": "C3-C4-C5-C6 -147°; C5-C6-C7-C8 93°", "relative_energy_ev": 0.000}
{"conformer": "2", "shape": "C3-C4-C5-C6 -20°; C5-C6-C7-C8 91°", "relative_energy_ev": 0.029}
{"conformer": "3", "shape": "C3-C4-C5-C6 97°; C5-C6-C7-C8 -92°", "relative_energy_ev": 0.051}
{"conformer": "4", "shape": "C3-C4-C5-C6 95°; C5-C6-C7-C8 90°", "relative_energy_ev": 0.052}

**CCN(N)c1ccc(C(C)(C)C)cn1**

{"conformer": "1", "shape": "C1-C2-N3-N4 74°; C2-N3-N4-H20 130°; C2-N3-C5-C6 -29°; C7-C8-C9-C10 59°", "relative_energy_ev": 0.000}
{"conformer": "2", "shape": "C1-C2-N3-N4 -74°; C2-N3-N4-H20 116°; C2-N3-C5-C6 26°; C7-C8-C9-C10 3°", "relative_energy_ev": 0.017}
{"conformer": "3", "shape": "C1-C2-N3-N4 67°; C2-N3-N4-H20 -73°; C2-N3-C5-C6 -161°; C7-C8-C9-C10 179°", "relative_energy_ev": 0.034}
{"conformer": "4", "shape": "C1-C2-N3-N4 71°; C2-N3-N4-H20 135°; C2-N3-C5-C6 165°; C7-C8-C9-C10 62°", "relative_energy_ev": 0.036}
{"conformer": "5", "shape": "C1-C2-N3-N4 -103°; C2-N3-N4-H20 126°; C2-N3-C5-C6 -18°; C7-C8-C9-C10 57°", "relative_energy_ev": 0.045}

**CN(C)/C=N\C(=O)CN**

{"conformer": "1", "shape": "C1-N2-C4-N5 -176°; C4-N5-C6-O7 36°; N5-C6-C8-N9 -171°; C6-C8-N9-H19 65°", "relative_energy_ev": 0.000}
{"conformer": "2", "shape": "C1-N2-C4-N5 4°; C4-N5-C6-O7 39°; N5-C6-C8-N9 162°; C6-C8-N9-H19 36°", "relative_energy_ev": 0.010}
{"conformer": "3", "shape": "C1-N2-C4-N5 5°; C4-N5-C6-O7 46°; N5-C6-C8-N9 46°; C6-C8-N9-H19 -60°", "relative_energy_ev": 0.022}